Calculated geometry (isolated molecules, Å, at the energy minimum):

O=C(O)c1[nH]c(/N=C\c2cncnn2)cc1O, C9H7N5O3

Rotational constants (GHz): 0.818, 0.308, 0.267

24
C9H7N5O3
C -0.735 2.037 -1.017
C 2.913 -2.476 -0.015
O -3.875 -0.796 -0.583
O -2.774 -1.321 1.313
H 2.890 1.813 1.499
O -2.754 1.248 -2.157
C 2.277 -0.025 0.556
N -0.798 0.608 0.710
H -0.409 2.823 -1.674
H 3.197 -3.500 -0.210
C -1.864 1.205 -1.160
N 1.052 2.144 0.731
C -1.905 0.335 -0.078
H -3.422 0.570 -1.958
C -2.932 -0.621 0.171
H -0.620 0.205 1.612
C 2.054 1.386 0.955
N 3.539 -1.890 1.000
C -0.103 1.629 0.145
H 0.921 -0.201 -1.144
N 3.222 -0.629 1.276
C 1.660 -0.686 -0.520
N 1.991 -1.930 -0.817
H -3.524 -1.927 1.366

OCc1ccc(Cc2cccc3c2CCC3)o1, C15H16O2

Rotational constants (GHz): 1.002, 0.247, 0.219

33
C15H16O2
H 0.735 0.591 -4.401
H 1.093 0.574 5.446
O -0.703 0.778 2.666
C 0.049 -0.698 -2.834
H 1.870 -0.701 -4.030
C 0.282 0.356 3.519
C 0.431 -0.844 1.640
C 1.156 -0.007 -3.588
H 0.178 2.858 4.088
H -2.583 0.070 0.797
H 2.552 0.333 -1.980
H -0.418 -2.400 -4.069
C -0.651 -1.849 -3.167
C 0.358 1.068 4.817
H 0.096 2.114 -1.855
H 0.984 1.384 -0.521
O 0.786 2.418 4.686
H 2.252 1.788 -2.926
H -0.611 1.026 5.322
C -0.593 0.037 1.525
H -2.211 -3.190 -2.549
C 0.637 1.216 -1.540
H 0.738 -1.551 0.888
C -1.267 -0.421 -0.816
C -0.253 0.006 -1.669
C -1.962 -1.583 -1.153
C -1.659 -2.291 -2.313
C -1.581 0.330 0.449
H -1.583 1.406 0.260
H -2.746 -1.939 -0.497
H 1.840 -1.144 3.379
C 1.002 -0.632 2.938
C 1.785 0.897 -2.513

C1CC[C@H]2SCN[C@H]2NC1, C7H14N2S

Rotational constants (GHz): 2.130, 0.897, 0.693

24
C7H14N2S
H 1.568 0.710 1.994
C 0.999 0.072 -0.562
N -0.804 -0.612 -2.080
H -0.539 2.010 0.910
H -0.525 0.908 3.182
H -2.119 1.529 1.505
H 0.359 -1.681 0.523
C -0.529 0.318 2.262
C -1.165 1.140 1.150
H -0.925 -1.499 -1.602
C 1.084 -0.872 0.636
C 0.891 -0.151 1.971
H 1.491 1.011 -0.306
S 1.855 -0.601 -2.026
N -1.430 0.319 -0.031
H 2.072 -1.333 0.629
H -2.319 0.562 -0.443
C -0.434 0.369 -1.073
H -1.171 -0.548 2.433
H 1.211 -0.812 2.778
H 0.270 -1.628 -3.565
H 0.261 0.143 -3.697
C 0.291 -0.697 -3.007
H -0.392 1.343 -1.583